## Computed isomers of C9H16N2O3 (isolated molecules, 298.15 K, machine-learned potential, ±0.03 eV)

| isomer | ΔH relative to the lowest isomer listed (eV) |
| --- | --- |
| CC(=O)N/C=N\OC(=O)CC(C)(C)C | 1.635 |
| CC(=O)OC[C@H](C(=O)NCN)C1CC1 | 1.241 |
| CO/C(CNC(C)=O)=N/CCC(C)=O | 1.180 |
| COC(=O)[C@H]1CCC[C@@H](NC(C)=O)N1 | 0.374 |
| CC(=O)N[C@H]1CCC[C@H](OC(C)=O)N1 | 0.000 |